## Binding of pairs of molecules (calculated, gas phase, best geometry found, against the relaxed molecules far apart, ±0.4 kJ/mol)

| pair | interaction energy (kJ/mol) | closest contact |
| --- | --- | --- |
| C1CCOC1 (tetrahydrofuran) with CBr (bromomethane) | -19 | O···H 2.24 Å |